Acidities (computed, gas phase, 298.15 K, from a machine-learned potential, ±2 kJ/mol)

CC(=O)c1cnccc1Cc1ccccc1:

ion formed	atom	deprotonation enthalpy (kJ/mol)
[CH2-]C(=O)c1cnccc1Cc1ccccc1	C	1475

CC(=O)c1cnccc1Cl:

ion formed	atom	deprotonation enthalpy (kJ/mol)
[CH2-]C(=O)c1cnccc1Cl	C	1485

CC(=O)c1cnccc1F:

ion formed	atom	deprotonation enthalpy (kJ/mol)
[CH2-]C(=O)c1cnccc1F	C	1490

CC(=O)c1cnccc1N:

ion formed	atom	deprotonation enthalpy (kJ/mol)
CC(=O)c1cnccc1[NH-]	N	1469
[CH2-]C(=O)c1cnccc1N	C	1494

CC(=O)c1cnccc1N(C)C:

ion formed	atom	deprotonation enthalpy (kJ/mol)
[CH2-]C(=O)c1cnccc1N(C)C	C	1497

CC(=O)c1cnccc1S(C)(=O)=O:

ion formed	atom	deprotonation enthalpy (kJ/mol)
[CH2-]C(=O)c1cnccc1S(C)(=O)=O	C	1454
[CH2-]S(=O)(=O)c1ccncc1C(C)=O	C	1482